Heats of reaction (computed, isolated molecules, 298.15 K, ±2 to 5 kJ/mol):

reaction	type	reaction enthalpy (kJ/mol)	ΔG (kJ/mol)
CC(=O)Oc1cccc(OC[N+](=O)[O-])c1 + O = CC(=O)O + O=[N+]([O-])COc1cccc(O)c1	hydrolysis of the C(=O)-O bond	-8.6	-14.2
CC(=O)Oc1cccc(OC[N+](=O)[O-])c1 + ClCl = CC(=O)Oc1cccc(OC(Cl)[N+](=O)[O-])c1 + Cl	chlorination of a saturated carbon	-97.8	-95.1
CC(=O)Oc1cccc(OC[N+](=O)[O-])c1 + ClCl = CC(=O)Oc1ccc(Cl)c(OC[N+](=O)[O-])c1 + Cl	chlorination of the aromatic ring	-110.5	-108.2
CC(=O)Oc1cccc(OC[N+](=O)[O-])c1 + C = CC + O=COc1cccc(OC[N+](=O)[O-])c1	exchange of groups with methane	43.9	42.7
CC(=O)Oc1cccc(OC[N+](=O)[O-])c1 + ClCl = O=C(CCl)Oc1cccc(OC[N+](=O)[O-])c1 + Cl	chlorination of a saturated carbon	-90.6	-86.4
CC(=O)Oc1cccc(OC[N+](=O)[O-])c1 + ClCl = CC(=O)Oc1cc(OC[N+](=O)[O-])ccc1Cl + Cl	chlorination of the aromatic ring	-113.6	-110.7
CC(=O)Oc1cccc(OC[N+](=O)[O-])c1 + O[N+](=O)[O-] = CC(=O)Oc1cc(OC[N+](=O)[O-])ccc1[N+](=O)[O-] + O	nitration of the aromatic ring with nitric acid	-107.8	-99.2
CC(=O)Oc1cccc(OC[N+](=O)[O-])c1 + O[N+](=O)[O-] = CC(=O)Oc1ccc([N+](=O)[O-])c(OC[N+](=O)[O-])c1 + O	nitration of the aromatic ring with nitric acid	-99.9	-93.2
COC(=O)c1cc(O)nc(F)c1 + O = CO + O=C(O)c1cc(O)nc(F)c1	hydrolysis of the C(=O)-O bond	22.6	17.5
COC(=O)c1cc(O)nc(F)c1 + C = COC=O + Cc1cc(O)nc(F)c1	exchange of groups with methane	27.6	15.7
COC(=O)c1cc(O)nc(F)c1 + ClCl = O=C(OCCl)c1cc(O)nc(F)c1 + Cl	chlorination of a saturated carbon	-109.2	-107.2
COC(=O)c1cc(O)nc(F)c1 + ClCl = COC(=O)c1cc(O)nc(F)c1Cl + Cl	chlorination of the aromatic ring	-86.5	-85.0
COC(=O)c1cc(O)nc(F)c1 + ClCl = COC(=O)c1cc(F)nc(O)c1Cl + Cl	chlorination of the aromatic ring	-88.7	-87.2
COC(=O)c1cc(O)nc(F)c1 + O[N+](=O)[O-] = COC(=O)c1cc(O)nc(F)c1[N+](=O)[O-] + O	nitration of the aromatic ring with nitric acid	-74.6	-69.2
COC(=O)c1cc(O)nc(F)c1 + O[N+](=O)[O-] = COC(=O)c1cc(F)nc(O)c1[N+](=O)[O-] + O	nitration of the aromatic ring with nitric acid	-88.0	-79.8
O=C(OC1(C(F)(F)F)CCCCC1)C1NCC2OCCCC2S1 + ClCl = O=C(OC1(C(F)(F)F)CCCCC1)C1NCC2(Cl)OCCCC2S1 + Cl	chlorination of a saturated carbon	-145.3	-139.9
O=C(OC1(C(F)(F)F)CCCCC1)C1NCC2OCCCC2S1 + O = O=C(O)C1NCC2OCCCC2S1 + OC1(C(F)(F)F)CCCCC1	hydrolysis of the C(=O)-O bond	-1.5	-13.7
O=C(OC1(C(F)(F)F)CCCCC1)C1NCC2OCCCC2S1 + ClCl = O=C(OC1(C(F)(F)F)CCCCC1)C1NCC2OCCC(Cl)C2S1 + Cl	chlorination of a saturated carbon	-83.3	-81.3
O=C(OC1(C(F)(F)F)CCCCC1)C1NCC2OCCCC2S1 + C = CC1(OC(=O)C2NCC3OCCCC3S2)CCCCC1 + FC(F)F	exchange of groups with methane	24.1	15.5
O=C(OC1(C(F)(F)F)CCCCC1)C1NCC2OCCCC2S1 + C = CC1NCC2OCCCC2S1 + O=COC1(C(F)(F)F)CCCCC1	exchange of groups with methane	44.7	30.2
CC(CC(=O)O)=NO + C = CC + O=C(O)CC=NO	exchange of groups with methane	30.6	27.4
CC(CC(=O)O)=NO + C = CC(=O)O + CC(C)=NO	exchange of groups with methane	3.0	-7.5
CC(CC(=O)O)=NO + ClCl = CC(=NO)C(Cl)C(=O)O + Cl	chlorination of a saturated carbon	-100.9	-97.5
CC(CC(=O)O)=NO + CN = CNC(=O)CC(C)=NO + O	condensation of the acid with methylamine	-37.4	-32.0
CC(CC(=O)O)=NO + ClCl = O=C(O)CC(CCl)=NO + Cl	chlorination of a saturated carbon	-110.4	-106.2
CC(CC(=O)O)=NO + CO = COC(=O)CC(C)=NO + O	esterification with methanol	-20.9	-15.6
CC(CC(=O)O)=NO = CC(C)=NO + O=C=O	loss of carbon dioxide	-35.0	-79.0
CC(CC(=O)O)=NO + [H][H] = CC(CC(=O)O)NO	hydrogenation of the C=N bond	-56.7	-17.1